Enthalpies of homolysis (computed, isolated molecules, 298.15 K, some bonds left out, machine-learned potential, ±0.5 kcal/mol):

**C=Cc1ccc(C(C)=O)o1**

| bond | radicals formed | enthalpy of homolysis (kcal/mol) |
| --- | --- | --- |
| C-C | [CH]=C + CC(=O)c1cc[c]o1 | 126.2 |
| C-C | C=Cc1cc[c]o1 + C[C]=O | 106.9 |
| C-C | C=Cc1ccc([C]=O)o1 + [CH3] | 86.7 |
| C-H | [CH]=Cc1ccc(C(C)=O)o1 + [H] | 112.8 |
| C-H | C=[C]c1ccc(C(C)=O)o1 + [H] | 103.0 |
| C-H | C=Cc1[c]cc(C(C)=O)o1 + [H] | 120.1 |
| C-H | C=Cc1c[c]c(C(C)=O)o1 + [H] | 120.8 |
| C-H | [CH2]C(=O)c1ccc(C=C)o1 + [H] | 96.2 |

**CC(CO)ON=O**

| bond | radicals formed | enthalpy of homolysis (kcal/mol) |
| --- | --- | --- |
| C-O | [CH2]C(C)ON=O + [OH] | 95.9 |
| C-O | C[CH]CO + [O]N=O | 62.3 |
| N-O | CC([O])CO + [N]=O | 41.7 |
| C-H | [CH2]C(CO)ON=O + [H] | 102.8 |
| C-H | CC([CH]O)ON=O + [H] | 95.7 |
| O-H | CC(C[O])ON=O + [H] | 106.6 |

**CC(C)(CO)CC#N**

| bond | radicals formed | enthalpy of homolysis (kcal/mol) |
| --- | --- | --- |
| C-C | [CH3] + C[C](CO)CC#N | 90.2 |
| C-C | C[C](C)CC#N + [CH2]O | 86.4 |
| C-O | [CH2]C(C)(C)CC#N + [OH] | 96.1 |
| C-C | C[C](C)CO + [CH2]C#N | 83.1 |
| C-C | [CH2]C(C)(C)CO + [C]#N | 123.0 |
| C-H | [CH2]C(C)(CO)CC#N + [H] | 102.8 |
| C-H | CC(C)([CH]O)CC#N + [H] | 95.9 |
| O-H | CC(C)(C[O])CC#N + [H] | 105.3 |
| C-H | CC(C)([CH]C#N)CO + [H] | 94.4 |

**Nc1ccc(O)s1**

| bond | radicals formed | enthalpy of homolysis (kcal/mol) |
| --- | --- | --- |
| C-N | [NH2] + Oc1cc[c]s1 | 104.0 |
| C-O | Nc1cc[c]s1 + [OH] | 109.5 |
| N-H | [NH]c1ccc(O)s1 + [H] | 77.2 |
| C-H | Nc1[c]cc(O)s1 + [H] | 115.5 |
| C-H | Nc1c[c]c(O)s1 + [H] | 116.0 |
| O-H | Nc1ccc([O])s1 + [H] | 62.5 |

**O=P(O)(O)CCCCC1CC1**

| bond | radicals formed | enthalpy of homolysis (kcal/mol) |
| --- | --- | --- |
| O-P | O=[P](O)CCCCC1CC1 + [OH] | 121.3 |
| C-P | O=[P](O)O + [CH2]CCCC1CC1 | 92.7 |
| C-C | [CH2]P(=O)(O)O + [CH2]CCC1CC1 | 90.2 |
| C-C | [CH2]CP(=O)(O)O + [CH2]CC1CC1 | 89.1 |
| C-C | [CH2]CCP(=O)(O)O + [CH2]C1CC1 | 87.0 |
| C-C | [CH2]CCCP(=O)(O)O + [CH]1CC1 | 98.5 |
| O-H | [O]P(=O)(O)CCCCC1CC1 + [H] | 114.6 |
| C-H | O=P(O)(O)[CH]CCCC1CC1 + [H] | 99.7 |
| C-H | O=P(O)(O)C[CH]CCC1CC1 + [H] | 98.7 |
| C-H | O=P(O)(O)CC[CH]CC1CC1 + [H] | 99.3 |
| C-H | O=P(O)(O)CCC[CH]C1CC1 + [H] | 95.9 |
| C-H | O=P(O)(O)CCCC[C]1CC1 + [H] | 106.2 |
| C-H | O=P(O)(O)CCCCC1[CH]C1 + [H] | 108.8 |

**CN=C(Cc1ccc(N)cc1)C(C)C**

| bond | radicals formed | enthalpy of homolysis (kcal/mol) |
| --- | --- | --- |
| C-N | [CH3] + CC(C)C(=[N])Cc1ccc(N)cc1 | 70.7 |
| C-C | CN=[C]C(C)C + [CH2]c1ccc(N)cc1 | 72.8 |
| C-C | [CH2]C(=NC)C(C)C + Nc1cc[c]cc1 | 92.8 |
| C-N | CN=C(Cc1cc[c]cc1)C(C)C + [NH2] | 104.1 |
| C-C | CN=[C]Cc1ccc(N)cc1 + C[CH]C | 84.8 |
| C-C | C[CH]C(Cc1ccc(N)cc1)=NC + [CH3] | 76.6 |
| C-H | [CH2]N=C(Cc1ccc(N)cc1)C(C)C + [H] | 87.7 |
| C-H | CN=C([CH]c1ccc(N)cc1)C(C)C + [H] | 84.6 |
| C-H | CN=C(Cc1[c]cc(N)cc1)C(C)C + [H] | 112.4 |
| C-H | CN=C(Cc1c[c]c(N)cc1)C(C)C + [H] | 113.0 |
| N-H | CN=C(Cc1ccc([NH])cc1)C(C)C + [H] | 90.4 |
| C-H | CN=C(Cc1ccc(N)cc1)[C](C)C + [H] | 91.1 |
| C-H | [CH2]C(C)C(Cc1ccc(N)cc1)=NC + [H] | 101.7 |